# Conformers, computed (gas phase, atoms numbered as in the SMILES, hydrogens last, machine-learned potential, ±0.1 kcal/mol)

## COCCC(=N)N

| conformer | shape | ΔE (kcal/mol) |
| --- | --- | --- |
| 1 | C1-O2-C3-C4 -178°; O2-C3-C4-C5 71°; C3-C4-C5-N6 116°; C4-C5-N7-H16 168°; hydrogen bond N7-H···O2 2.12 Å | 0.00 |
| 2 | C1-O2-C3-C4 -177°; O2-C3-C4-C5 75°; C3-C4-C5-N6 144°; C4-C5-N7-H16 -19°; hydrogen bond N7-H···O2 2.11 Å | 0.33 |
| 3 | C1-O2-C3-C4 179°; O2-C3-C4-C5 -74°; C3-C4-C5-N6 -137°; C4-C5-N7-H16 10°; hydrogen bond N7-H···O2 2.10 Å | 0.95 |
| 4 | C1-O2-C3-C4 80°; O2-C3-C4-C5 70°; C3-C4-C5-N6 124°; C4-C5-N7-H16 28°; hydrogen bond N7-H···O2 2.09 Å | 1.14 |
| 5 | C1-O2-C3-C4 -81°; O2-C3-C4-C5 -69°; C3-C4-C5-N6 -126°; C4-C5-N7-H16 -26°; hydrogen bond N7-H···O2 2.06 Å | 1.59 |

## CO[C@@]1(F)Cc2nnsc2[C@@H](NC[C@@H]2CCc3nc[nH]c32)C1

| conformer | shape | ΔE (kcal/mol) |
| --- | --- | --- |
| 1 | C1-O2-C3-F4 -66°; C10-C11-N12-C13 -66°; C11-N12-C13-C14 -172°; N12-C13-C14-C15 176°; hydrogen bond N12-H···O2 2.20 Å | 0.00 |
| 2 | C1-O2-C3-F4 -66°; C10-C11-N12-C13 -166°; C11-N12-C13-C14 84°; N12-C13-C14-C15 176° | 0.80 |
| 3 | C1-O2-C3-F4 -66°; C10-C11-N12-C13 -173°; C11-N12-C13-C14 75°; N12-C13-C14-C15 174° | 0.82 |
| 4 | C1-O2-C3-F4 54°; C10-C11-N12-C13 -166°; C11-N12-C13-C14 83°; N12-C13-C14-C15 174° | 1.59 |
| 5 | C1-O2-C3-F4 62°; C10-C11-N12-C13 -176°; C11-N12-C13-C14 170°; N12-C13-C14-C15 167° | 1.76 |

## CO[C@@]1(F)Cc2nnsc2[C@@H](NC[C@H]2CCc3nc[nH]c32)C1

| conformer | shape | ΔE (kcal/mol) |
| --- | --- | --- |
| 1 | C1-O2-C3-F4 62°; C10-C11-N12-C13 -174°; C11-N12-C13-C14 173°; N12-C13-C14-C15 -176° | 0.00 |
| 2 | C1-O2-C3-F4 -66°; C10-C11-N12-C13 -172°; C11-N12-C13-C14 180°; N12-C13-C14-C15 -54° | 0.35 |
| 3 | C1-O2-C3-F4 -65°; C10-C11-N12-C13 57°; C11-N12-C13-C14 -164°; N12-C13-C14-C15 -55° | 0.82 |
| 4 | C1-O2-C3-F4 -66°; C10-C11-N12-C13 -88°; C11-N12-C13-C14 164°; N12-C13-C14-C15 -178° | 0.95 |
| 5 | C1-O2-C3-F4 63°; C10-C11-N12-C13 57°; C11-N12-C13-C14 -164°; N12-C13-C14-C15 -54° | 1.23 |